# Computed reaction energies (isolated molecules, 298.15 K, ±0.8 kcal/mol)

| reaction | type | reaction enthalpy (kcal/mol) | ΔG (kcal/mol) | log10 K |
| --- | --- | --- | --- | --- |
| CCc1cccc(C(=O)CC(=O)O)c1 + NO ⇌ CCc1cccc(C(CC(=O)O)=NO)c1 + O | oxime formation | -10.0 | -8.6 | 6.3 |
| CCc1cccc(C(=O)CC(=O)O)c1 ⇌ CCc1cccc(C(C)=O)c1 + O=C=O | loss of carbon dioxide | -9.0 | -20.3 | 14.8 |
| CCc1cccc(C(=O)CC(=O)O)c1 + O ⇌ CCc1cccc(C(O)(O)CC(=O)O)c1 | hydration of the carbonyl group | -6.6 | 5.2 | -3.8 |
| CCc1cccc(C(=O)CC(=O)O)c1 + C ⇌ CCc1cccc(C)c1 + O=CCC(=O)O | exchange of groups with methane | 11.4 | 7.2 | -5.3 |
| CCc1cccc(C(=O)CC(=O)O)c1 + C#N ⇌ CCc1cccc(C(O)(C#N)CC(=O)O)c1 | addition of hydrogen cyanide to the carbonyl group | -10.2 | 1.3 | -0.9 |
| CCc1cccc(C(=O)CC(=O)O)c1 + ClCl ⇌ CCc1cccc(C(=O)CC(=O)O)c1Cl + Cl | chlorination of the aromatic ring | -24.9 | -23.7 | 17.4 |
| CCc1cccc(C(=O)CC(=O)O)c1 + C ⇌ CCC(=O)O + CCc1cccc(C=O)c1 | exchange of groups with methane | 6.0 | 2.9 | -2.1 |
| CCc1cccc(C(=O)CC(=O)O)c1 + CO ⇌ CCc1cccc(C(O)(CC(=O)O)OC)c1 | addition of methanol to the carbonyl group | -6.9 | 6.1 | -4.5 |
| CC(=O)OC=CC=CC(=O)O + [H][H] ⇌ CC(=O)OC=CCCC(=O)O | hydrogenation of the C=C bond | -23.2 | -14.0 | 10.3 |
| CC(=O)OC=CC=CC(=O)O + O ⇌ CC(=O)OC(O)CC=CC(=O)O | addition of water to the C=C bond | -13.8 | -2.0 | 1.5 |
| CC(=O)OC=CC=CC(=O)O + CO ⇌ COC(=O)C=CC=COC(C)=O + O | esterification with methanol | -5.0 | -3.6 | 2.6 |
| CC(=O)OC=CC=CC(=O)O + O ⇌ CC(=O)O + O=C(O)C=CC=CO | hydrolysis of the C(=O)-O bond | -0.4 | -1.6 | 1.2 |
| CC(=O)OC=CC=CC(=O)O + Cl ⇌ CC(=O)OCC(Cl)C=CC(=O)O | addition of hydrogen chloride to the C=C bond | -7.3 | 3.2 | -2.4 |
| CC(=O)OC=CC=CC(=O)O + BrBr ⇌ CC(=O)OC(Br)C(Br)C=CC(=O)O | addition of bromine to the C=C bond | -21.2 | -9.3 | 6.8 |
| CC(=O)OC=CC=CC(=O)O + C=CC=C ⇌ CC(=O)OC=CC1CC=CCC1C(=O)O | Diels-Alder reaction with 1,3-butadiene | -33.2 | -18.4 | 13.5 |
| CC(=O)OC=CC=CC(=O)O ⇌ C=CC=COC(C)=O + O=C=O | loss of carbon dioxide | -3.4 | -14.0 | 10.3 |